**Bonds broken and formed (calculated, isolated molecules, 298.15 K, bond dissociation enthalpies in kJ/mol, machine-learned potential, ±3 kJ/mol)**

O=C(Nc1ccncn1)c1ccc2nscc2c1 + CCl (chloromethane) → C (methane) + O=C(Nc1ccnc(Cl)n1)c1ccc2nscc2c1
Broken: H-C in O=C(Nc1ccncn1)c1ccc2nscc2c1 455.7, C-Cl in CCl (chloromethane) 349.7
Formed: H-C in C (methane) 438.0, C-Cl in O=C(Nc1ccnc(Cl)n1)c1ccc2nscc2c1 391.9
ΔH = 805.4 - 829.9 = -24.5 kJ/mol

C=CC=C(C=O)C1CCC1 + [H][H] (hydrogen) → C=CC=CC=O + C1CCC1 (cyclobutane)
Broken: C-C in C=CC=C(C=O)C1CCC1 436.5, H-H in [H][H] (hydrogen) 435.4
Formed: C-H in C=CC=CC=O 474.5, C-H in C1CCC1 (cyclobutane) 417.6
ΔH = 871.9 - 892.1 = -20.2 kJ/mol